# Isomers, calculated (gas phase, 298.15 K)

## C12H15FN2O2S (±0.8 kcal/mol)

isomer: relative enthalpy (kcal/mol)
CC(=O)c1cnc([C@@H](O)[C@@H]2CSCC[C@@H]2F)cn1: 0.0
O=C(N[C@@]12CCC[C@@H]1COCS2)n1ccc(F)c1: 6.9
CO[C@@H]1O[C@]2(CCc3cccnn3)[C@H](F)C[C@@H]2S1: 52.0
C#Cc1cc(N(C)CF)c(CC)c(S(C)(=O)=O)n1: 55.3

## C5H10BrN (±0.17 kcal/mol)

CC(C)C/N=C\Br: 0.0
CC(C)C/N=C/Br: 2.9

## C3H7N5OS (±0.5 kcal/mol)

NNc1nnc(CNO)s1: 0.0
NNCc1nnsc1NO: 8.5